## Proton affinities, calculated (gas phase, 298.15 K, ±0.5 kcal/mol)

### N#CC=CS

ion formed    atom  proton affinity (kcal/mol)
[NH+]#CC=CS   N     192.1
N#CC=C[SH2+]  S     169.3

### CCC(N)NC(=O)c1ccccc1

ion formed                 atom  proton affinity (kcal/mol)
CCC([NH3+])NC(=O)c1ccccc1  N     228.0
CCC(N)NC(=[OH+])c1ccccc1   O     226.8

### CC#CCOC

ion formed   atom  proton affinity (kcal/mol)
CC#CC[OH+]C  O     194.3

### N#Cc1ccc(C(F)(F)F)cc1O

ion formed                   atom  proton affinity (kcal/mol)
[NH+]#Cc1ccc(C(F)(F)F)cc1O   N     190.3
N#Cc1ccc(C(F)(F)F)cc1[OH2+]  O     162.2

### CC(=O)NCC(=O)CC(O)N(C)C

ion formed                   atom  proton affinity (kcal/mol)
CC(=O)NCC(=O)CC(O)[NH+](C)C  N     240.2
CC(=[OH+])NCC(=O)CC(O)N(C)C  O     222.0

### CC(=O)c1coc(O)c1

ion formed             atom  proton affinity (kcal/mol)
CC(=O)c1coc([OH2+])c1  O     163.7

### C#CC1CCCC(OP(=O)(O)O)C1

ion formed                    atom  proton affinity (kcal/mol)
C#CC1CCCC(OP(O)(O)=[OH+])C1   O     214.7
C#CC1CCCC([OH+]P(=O)(O)O)C1   O     193.2
C#CC1CCCC(OP(=O)(O)[OH2+])C1  O     188.0

### FC(F)(F)Oc1ncns1

ion formed            atom  proton affinity (kcal/mol)
FC(F)(F)Oc1[nH+]cns1  N     198.6
FC(F)(F)Oc1nc[nH+]s1  N     197.0
FC(F)(F)[OH+]c1ncns1  O     147.3

### CC(C)(C)C(O)S

ion formed          atom  proton affinity (kcal/mol)
CC(C)(C)C(O)[SH2+]  S     192.5
CC(C)(C)C([OH2+])S  O     190.2